## Calculated geometry and vibrations (gas phase, Å, at the energy minimum)

### C#Cc1onnc1/N=C(/[C@@H]1C[C@H](C#C)SCN1)[C@@H](N)S, C12H13N5OS2

33
C#Cc1onnc1/N=C(/[C@@H]1C[C@H](C#C)SCN1)[C@@H](N)S C12H13N5OS2
H -1.83 -0.97 -0.26
C 2.32 -1.36 -4.03
C 2.58 -1.64 -2.88
S -2.38 2.66 -0.93
H 0.39 1.96 -0.43
C 2.24 -1.60 -0.37
H 2.10 -1.12 -5.03
H -1.13 0.54 1.59
H -0.57 -1.53 3.21
H -0.79 3.89 0.31
H 1.31 0.61 3.90
H -1.72 2.83 1.38
C 2.86 -1.96 -1.54
C -3.72 0.45 -1.57
C -1.54 0.06 -0.47
N 3.90 -2.88 0.17
H -5.12 -0.31 -3.18
H 2.30 -0.58 2.09
H 1.02 1.54 2.56
S 0.64 -2.02 2.89
H -3.30 0.92 0.42
C 1.22 -0.44 2.17
N -0.11 1.92 0.45
C -2.79 0.93 -0.55
N 2.95 -2.22 0.64
C 0.64 -0.31 0.78
C -1.19 2.88 0.43
C -0.60 0.55 0.63
H -1.03 0.07 -1.43
N 1.11 -0.81 -0.30
N 0.81 0.66 3.02
C -4.46 0.04 -2.42
O 3.90 -2.75 -1.24

Vibrational wavenumbers, cm⁻¹: 9, 37, 44, 54, 65, 96, 115, 121, 132, 159, 178, 189, 204, 226, 248, 261, 280, 303, 328, 352, 380, 417, 418, 453, 454, 485, 500, 518, 569, 576, 632, 647, 652, 657, 672, 676, 686, 694, 701, 716, 737, 752, 775, 834, 854, 868, 917, 940, 961, 1001, 1034, 1063, 1067, 1098, 1119, 1139, 1153, 1159, 1183, 1232, 1252, 1262, 1280, 1291, 1309, 1312, 1357, 1365, 1376, 1385, 1411, 1435, 1472, 1476, 1494, 1606, 1632, 1701, 2177, 2184, 2693, 3027, 3046, 3047, 3054, 3080, 3116, 3124, 3459, 3464, 3484, 3486, 3594
Zero-point energy: 151.9 kcal/mol
Entropy at 298.15 K (vibrations below 60 cm^-1 counted as 60): 610.8 J/(mol K)
Rotational constants (GHz): 0.375, 0.187, 0.148

### CC(C)(C)[C@@H](O)CC(=O)CC1CC1, C11H20O2

33
CC(C)(C)[C@@H](O)CC(=O)CC1CC1 C11H20O2
H 0.58 -1.12 0.49
H 0.21 -0.54 -1.94
H -2.43 -2.85 -2.97
H -2.26 -1.92 0.62
H 3.68 3.52 3.02
H 2.97 2.72 0.76
H -3.18 -2.77 -0.61
C -1.40 -1.82 -1.38
C -1.90 -1.91 -2.82
H 0.60 3.41 2.61
H -0.16 -3.07 -0.07
C -0.62 -0.51 -1.22
C -2.58 -1.88 -0.42
H 0.43 -2.95 -1.74
H 2.39 0.32 1.48
H -3.22 -1.01 -0.55
H -0.98 -3.94 -1.36
C 1.60 3.61 2.23
O -1.49 0.56 -1.56
C 2.76 2.97 2.95
H 2.53 2.34 3.80
C 2.33 2.47 1.60
H -0.84 -0.17 0.89
C -0.03 -0.28 0.16
C 1.66 1.13 1.49
H -0.94 1.35 -1.56
C 0.82 0.97 0.24
H 1.74 4.59 1.82
O 0.83 1.80 -0.65
H -2.58 -1.09 -3.04
C -0.47 -3.01 -1.12
H -1.07 -1.87 -3.52
H 1.02 0.94 2.36

Vibrational wavenumbers, cm⁻¹: 28, 31, 65, 83, 94, 100, 179, 219, 228, 249, 266, 287, 295, 335, 355, 363, 375, 384, 443, 462, 517, 561, 573, 672, 772, 779, 787, 840, 857, 886, 896, 938, 953, 955, 962, 966, 1002, 1032, 1039, 1051, 1063, 1076, 1091, 1129, 1134, 1160, 1201, 1208, 1227, 1234, 1258, 1282, 1286, 1324, 1330, 1365, 1396, 1400, 1401, 1423, 1434, 1435, 1454, 1461, 1477, 1486, 1493, 1498, 1511, 1515, 1522, 1530, 1758, 2979, 3016, 3026, 3030, 3033, 3039, 3055, 3087, 3097, 3100, 3103, 3108, 3126, 3138, 3142, 3148, 3183, 3230, 3243, 3772
Zero-point energy: 184.6 kcal/mol
Entropy at 298.15 K (vibrations below 60 cm^-1 counted as 60): 511.2 J/(mol K)
Rotational constants (GHz): 2.031, 0.313, 0.299